Reaction thermochemistry (calculated, isolated molecules, 298.15 K, ±0.03 eV)

reaction	ΔH (eV)	Gibbs energy of reaction (eV)
Nc1cccc(S(=O)(=O)NCS)c1 + ClCl = Nc1cccc(S(=O)(=O)NC(S)Cl)c1 + Cl	-1.228	-1.182
Fc1cccc(F)n1 + O[N+](=O)[O-] = O=[N+]([O-])c1ccc(F)nc1F + O	-0.911	-0.874
COc1ccc2cc(SC)oc2c1 + ClCl = COc1ccc2cc(SCCl)oc2c1 + Cl	-1.157	-1.109
C=CC(Br)N=C=O + O = O=C=NC(Br)CCO	-0.458	0.021
CC(C)c1cccc2cc[nH]c12 + ClCl = CC(C)(Cl)c1cccc2cc[nH]c12 + Cl	-1.451	-1.384